Vibrations of COc1ccc(CC(=N)[N+](=O)[O-])cc1, C9H10N2O3 (computed, gas phase, harmonic)

Frequencies (harmonic, cm-1): 29, 39, 66, 73, 104, 157, 208, 255, 294, 340, 363, 388, 423, 427, 478, 519, 524, 562, 602, 646, 710, 728, 796, 826, 840, 856, 865, 945, 955, 981, 995, 1023, 1032, 1082, 1129, 1183, 1196, 1198, 1214, 1225, 1290, 1308, 1330, 1338, 1366, 1371, 1457, 1471, 1480, 1507, 1517, 1555, 1616, 1632, 1665, 1761, 3023, 3083, 3092, 3143, 3160, 3175, 3188, 3208, 3223, 3446
Zero-point energy: 489 kJ/mol
Entropy at 298.15 K (vibrations below 60 cm^-1 counted as 60): 473.0 J/(mol K)
Rotational constants (GHz): 1.551, 0.347, 0.323